Conformers, calculated (gas phase, atoms numbered as in the SMILES, hydrogens last, machine-learned potential, ±0.1 kcal/mol)

CC#C[C@H]1C=C[C@H](c2ccco2)C=C1

{"conformer": "1", "shape": "C6-C7-C8-C9 118°", "relative_energy_kcal_per_mol": 0.00}
{"conformer": "2", "shape": "C6-C7-C8-C9 -62°", "relative_energy_kcal_per_mol": 0.44}

C=C=CCc1ccccc1

{"conformer": "1", "shape": "C2-C3-C4-C5 -118°; C3-C4-C5-C6 -118°", "relative_energy_kcal_per_mol": 0.00}
{"conformer": "2", "shape": "C2-C3-C4-C5 116°; C3-C4-C5-C6 106°", "relative_energy_kcal_per_mol": 0.05}
{"conformer": "3", "shape": "C2-C3-C4-C5 120°; C3-C4-C5-C6 -76°", "relative_energy_kcal_per_mol": 0.07}

CO[C@@H]1CCC[C@H](CN)CC1

{"conformer": "1", "shape": "C1-O2-C3-C4 -170°; C6-C7-C8-N9 66°; C7-C8-N9-H25 -173°", "relative_energy_kcal_per_mol": 0.00}
{"conformer": "2", "shape": "C1-O2-C3-C4 -156°; C6-C7-C8-N9 168°; C7-C8-N9-H25 -71°", "relative_energy_kcal_per_mol": 0.18}
{"conformer": "3", "shape": "C1-O2-C3-C4 -155°; C6-C7-C8-N9 59°; C7-C8-N9-H25 -75°", "relative_energy_kcal_per_mol": 0.32}
{"conformer": "4", "shape": "C1-O2-C3-C4 -155°; C6-C7-C8-N9 169°; C7-C8-N9-H25 62°", "relative_energy_kcal_per_mol": 0.36}
{"conformer": "5", "shape": "C1-O2-C3-C4 -155°; C6-C7-C8-N9 59°; C7-C8-N9-H25 56°", "relative_energy_kcal_per_mol": 0.41}

C=C(C=O)/C=C/[Si](C)(C)C

{"conformer": "1", "shape": "C1-C2-C3-O4 177°; C1-C2-C5-C6 24°; C5-C6-Si7-C8 121°", "relative_energy_kcal_per_mol": 0.00}
{"conformer": "2", "shape": "C1-C2-C3-O4 -5°; C1-C2-C5-C6 28°; C5-C6-Si7-C8 122°", "relative_energy_kcal_per_mol": 2.66}